Geometry and vibrations of c1ccc2c3c(ccc2c1)CCSC3, C13H12S (calculated, isolated molecules, Å, at the energy minimum)

26
C13H12S
H 2.853 2.761 0.166
H -4.273 -1.507 0.122
H 1.787 -1.978 -0.774
H 0.525 3.199 0.754
C -1.361 0.368 0.436
C -0.665 -1.994 -0.203
C 0.965 -0.080 -0.116
H 4.056 -1.161 -1.065
C -1.006 1.720 0.691
H -3.056 -0.069 1.659
C 3.606 0.863 -0.461
H -3.411 0.861 0.213
C 1.295 1.276 0.138
C 2.002 -0.942 -0.556
C -0.386 -0.533 0.063
H 0.100 -2.606 0.275
H -0.615 -2.196 -1.276
C -3.241 -1.251 -0.109
C 3.286 -0.483 -0.725
H -3.148 -1.153 -1.192
C 0.275 2.165 0.558
H -1.789 2.405 0.993
H 4.620 1.213 -0.596
C 2.626 1.722 -0.038
C -2.823 0.023 0.595
S -2.221 -2.624 0.447

Vibrational wavenumbers, cm⁻¹: 67, 91, 150, 204, 212, 259, 306, 333, 390, 417, 433, 486, 517, 534, 535, 620, 644, 672, 719, 738, 754, 781, 791, 822, 847, 869, 887, 903, 959, 968, 982, 997, 1006, 1042, 1051, 1092, 1158, 1166, 1171, 1197, 1207, 1219, 1236, 1245, 1274, 1300, 1326, 1355, 1391, 1406, 1430, 1461, 1463, 1472, 1477, 1509, 1551, 1622, 1647, 1671, 3024, 3025, 3044, 3067, 3093, 3116, 3166, 3175, 3186, 3187, 3202, 3212
Zero-point energy: 559 kJ/mol
Entropy at 298.15 K (vibrations below 60 cm^-1 counted as 60): 427.8 J/(mol K)
Rotational constants (GHz): 1.340, 0.440, 0.338